**Computed enthalpies of isomers (gas phase, 298.15 K)**

**C11H8N8O (±0.04 eV)**

isomer,ΔH relative to the lowest isomer listed (eV)
COc1cc([C@H](C#N)c2nnn[nH]2)c2nnncc2c1,2.506
NC(=O)/C(=C/c1nc[nH]n1)c1cc2cnnnc2cn1,0.836
O=C(Nc1cnccn1)Nc1cc2nnccc2nn1,0.344
c1ncc2c(ccc3[nH]c(OCn4ncnn4)nc32)n1,0.000

**C5H7FOS (±0.016 eV)**

isomer,ΔH relative to the lowest isomer listed (eV)
C[S@](=O)[C@@H]1C=C1CF,2.453
FCCC(=S)[C@H]1CO1,0.988
C=CCOC(=S)CF,0.502
O=C(/C=C/CS)CF,0.000